## Isomers (calculated, gas phase, 298.15 K)

### C13H17ClO2 (±0.7 kcal/mol)

isomer	relative enthalpy (kcal/mol)
Clc1ccc(COCOCC2CCC2)cc1	50.5
C[C@H](CCc1ccccc1)OC(=O)CCCl	0.0
C=CCCC(OC)(OC)c1ccc(Cl)cc1	43.1

### C2H5BO4 (±0.17 kcal/mol)

isomer	relative enthalpy (kcal/mol)
OB(O)[C@H]1O[C@H]1O	0.0
OB(O)[C@H]1O[C@@H]1O	0.7